Bonds broken and formed, calculated (isolated molecules, 298.15 K, bond dissociation enthalpies in kJ/mol, ±3 kJ/mol)

C=Cc1cccc(S(=O)(=O)OC)c1 + O → COS(=O)(=O)c1cccc(O)c1 + C=C: ΔH 53.6 kJ/mol
  broken: C-C in C=Cc1cccc(S(=O)(=O)OC)c1 488.0, O-H in O 496.4
  formed: C-O in COS(=O)(=O)c1cccc(O)c1 468.7, C-H in C=C 462.1

CC(=O)NCOS(=O)(=O)c1ccccc1 + F → CC(=O)F + NCOS(=O)(=O)c1ccccc1: ΔH 38.1 kJ/mol
  broken: C-N in CC(=O)NCOS(=O)(=O)c1ccccc1 412.4, F-H in F 570.3
  formed: C-F in CC(=O)F 509.2, N-H in NCOS(=O)(=O)c1ccccc1 435.4

CC(=O)OCOS(=O)(=O)c1ccccc1 + N → NCOS(=O)(=O)c1ccccc1 + CC(=O)O: ΔH -10.1 kJ/mol
  broken: C-O in CC(=O)OCOS(=O)(=O)c1ccccc1 386.4, N-H in N 448.6
  formed: C-N in NCOS(=O)(=O)c1ccccc1 387.8, O-H in CC(=O)O 457.3

COS(=O)(=O)c1cccc(-c2ccc(N)cc2)c1 + ClCl → Cl + Nc1ccc(-c2cccc(S(=O)(=O)OCCl)c2)cc1: ΔH -116.7 kJ/mol
  broken: H-C in COS(=O)(=O)c1cccc(-c2ccc(N)cc2)c1 420.9, Cl-Cl in ClCl 242.0
  formed: H-Cl in Cl 431.1, C-Cl in Nc1ccc(-c2cccc(S(=O)(=O)OCCl)c2)cc1 348.5